Reaction enthalpies from bond strengths (computed, gas phase, 298.15 K, bond dissociation enthalpies in kJ/mol, from a machine-learned potential, ±2 kJ/mol):

CC(=O)C=CCC(F)(F)F + O → OC=CCC(F)(F)F + CC=O
Broken: C-C in CC(=O)C=CCC(F)(F)F 401.7, O-H in O 496.4
Formed: C-O in OC=CCC(F)(F)F 459.7, C-H in CC=O 372.9
ΔH = 898.1 - 832.6 = 65.5 kJ/mol